**Deprotonation enthalpies of CC(=O)CNC(=O)NCNC(C)=O, computed (isolated molecules, 298.15 K, ±2 kJ/mol)**

ion formed,atom,deprotonation enthalpy (kJ/mol)
CC(=O)C[N-]C(=O)NCNC(C)=O,N,1446.8
CC(=O)CNC(=O)NC[N-]C(C)=O,N,1455.8
CC(=O)CNC(=O)[N-]CNC(C)=O,N,1459.1
CC(=O)[CH-]NC(=O)NCNC(C)=O,C,1463.6
[CH2-]C(=O)CNC(=O)NCNC(C)=O,C,1467.7
[CH2-]C(=O)NCNC(=O)NCC(C)=O,C,1543.5